Geometry and vibrations (computed, gas phase, Å, at the energy minimum)

C(=N/c1ccc2c(c1)CCCC2)/[C@@H]1CC[C@@H]2CNCC[C@H]21, C19H26N2:

47
C19H26N2
C 1.79 1.04 0.83
H -1.14 2.40 3.71
H -1.01 -4.29 -2.21
H -2.64 -0.45 -4.48
C -0.06 2.56 3.79
C 1.36 -0.70 2.43
H 0.54 -4.23 -0.47
C 1.87 -0.30 1.19
C -0.25 -3.49 -0.33
H -0.71 0.39 -1.54
H 2.11 3.87 1.35
C -2.18 -2.05 -3.31
H -0.91 0.99 -3.93
H -0.64 -3.62 0.68
C 0.65 1.58 2.88
C -0.83 -0.05 -3.65
H 0.86 0.21 -2.33
N -2.17 -0.62 -3.61
H -0.13 -1.38 0.23
H -2.27 -4.09 -1.00
H -2.18 -1.66 -1.22
C -1.57 -2.23 -1.93
H -3.20 -2.41 -3.34
H 0.20 2.34 4.83
C 1.81 -2.00 -0.37
H 2.36 -2.71 -1.01
C 0.25 4.01 3.46
H 0.93 3.46 0.13
H 1.27 4.25 3.75
H 2.21 1.35 -0.13
H 0.44 -2.21 -2.64
H -0.41 4.67 4.03
C -1.36 -3.65 -1.40
H 0.20 5.30 1.72
C 0.09 4.24 1.96
H -0.91 3.94 1.66
H 1.44 -1.73 2.73
C 1.18 1.98 1.65
C -0.16 -1.65 -1.90
C 1.13 3.42 1.20
H -1.59 -2.63 -4.04
C -0.16 -0.19 -2.28
C 0.32 -2.05 -0.50
H 0.36 -0.07 4.21
C 0.76 0.24 3.25
N 2.52 -1.23 0.34
H -0.20 -0.56 -4.40

Harmonic vibrations (cm^-1): 11, 18, 33, 58, 81, 92, 124, 134, 190, 208, 245, 280, 304, 324, 328, 347, 369, 399, 413, 433, 439, 446, 466, 494, 506, 540, 572, 604, 610, 634, 684, 715, 734, 747, 784, 801, 826, 832, 847, 882, 891, 896, 915, 925, 927, 932, 946, 964, 967, 972, 985, 1007, 1012, 1037, 1064, 1087, 1090, 1107, 1115, 1128, 1135, 1142, 1149, 1158, 1164, 1175, 1186, 1190, 1214, 1224, 1234, 1242, 1248, 1265, 1276, 1279, 1283, 1308, 1312, 1316, 1322, 1326, 1330, 1340, 1358, 1361, 1368, 1374, 1381, 1391, 1393, 1408, 1420, 1430, 1453, 1480, 1482, 1486, 1487, 1492, 1496, 1504, 1506, 1510, 1514, 1534, 1617, 1656, 1706, 2925, 2931, 2959, 3012, 3015, 3016, 3023, 3028, 3032, 3039, 3053, 3064, 3068, 3068, 3074, 3075, 3082, 3083, 3085, 3085, 3093, 3111, 3162, 3167, 3189, 3544
Zero-point energy: 11.415 eV
Entropy at 298.15 K (vibrations below 60 cm^-1 counted as 60): 571.1 J/(mol K)
Rotational constants (GHz): 0.511, 0.174, 0.151

CO[C@@](O)(Cc1ccc(C)cc1)c1ccncc1, C15H17NO2:

35
C15H17NO2
C 2.00 1.68 -1.35
H -5.67 0.62 -1.85
H 4.51 -0.40 3.33
H 3.02 1.48 -1.04
N 4.90 -1.38 1.57
H 2.32 0.51 2.62
C -2.21 -0.38 0.93
C -3.94 0.35 -0.60
H -6.03 0.50 -0.13
H -5.33 1.98 -0.78
H -0.27 1.28 0.84
H -1.90 -0.58 1.95
C 0.08 -1.07 0.16
C 2.90 -0.10 1.95
C -1.77 -0.35 -1.42
H 0.12 -1.56 1.13
C 2.43 -0.39 0.67
C -5.32 0.89 -0.85
H -1.09 -0.51 -2.25
C -1.33 -0.60 -0.12
C 4.13 -0.62 2.34
H -3.38 0.30 -2.67
C -3.50 0.10 0.70
H 1.98 1.89 -2.42
C 3.22 -1.19 -0.14
C 4.44 -1.65 0.34
C 1.08 0.10 0.17
O 1.17 0.54 -1.16
H 1.61 2.54 -0.80
C -3.05 0.12 -1.65
H 0.41 -1.78 -0.60
H 2.91 -1.43 -1.15
H -4.17 0.26 1.53
H 5.07 -2.27 -0.28
O 0.66 1.12 1.03

Harmonic vibrations (cm^-1): 7, 32, 38, 46, 65, 88, 102, 147, 180, 213, 229, 252, 297, 326, 356, 366, 387, 401, 417, 436, 473, 496, 504, 555, 609, 650, 666, 676, 726, 749, 764, 774, 830, 841, 856, 857, 896, 900, 966, 985, 987, 990, 1007, 1008, 1008, 1042, 1050, 1065, 1090, 1096, 1110, 1132, 1176, 1188, 1204, 1214, 1229, 1230, 1243, 1245, 1248, 1268, 1321, 1331, 1353, 1355, 1417, 1419, 1440, 1444, 1476, 1477, 1497, 1499, 1502, 1522, 1529, 1555, 1610, 1621, 1647, 1665, 3033, 3040, 3062, 3106, 3108, 3117, 3129, 3152, 3166, 3171, 3172, 3174, 3182, 3199, 3199, 3224, 3766
Zero-point energy: 7.915 eV
Entropy at 298.15 K (vibrations below 60 cm^-1 counted as 60): 552.4 J/(mol K)
Rotational constants (GHz): 1.190, 0.200, 0.191

CS[C@@H]1CCN(c2ccccc2)C1, C11H15NS:

28
C11H15NS
H 1.55 3.28 2.62
H -1.34 -0.30 1.24
C -2.20 -2.29 -2.09
S -0.46 2.06 2.03
H 0.84 0.01 -2.61
C 1.38 0.45 -0.18
C 0.58 3.10 3.07
H -2.35 -2.32 -4.24
H 2.18 0.07 -0.81
H -0.39 -0.84 -4.54
H 1.01 1.39 -0.61
H -0.16 -1.52 1.75
H 0.71 2.65 4.05
C -0.39 -0.98 -1.15
C 0.52 0.53 2.05
H -1.82 -2.11 0.00
N 0.32 -0.53 -0.06
C -1.81 -1.95 -3.38
C 1.82 0.64 1.26
C -0.01 -0.64 -2.45
C -0.71 -1.12 -3.55
C -0.27 -0.54 1.28
H -3.06 -2.94 -1.94
H 2.34 1.58 1.42
C -1.51 -1.82 -0.99
H 0.06 4.05 3.18
H 2.49 -0.17 1.55
H 0.67 0.24 3.09

Harmonic vibrations (cm^-1): 30, 63, 71, 93, 162, 174, 194, 218, 234, 298, 356, 400, 420, 456, 516, 624, 635, 664, 704, 724, 748, 760, 812, 824, 879, 897, 944, 962, 973, 975, 978, 987, 990, 1011, 1029, 1055, 1092, 1101, 1108, 1172, 1198, 1202, 1208, 1227, 1241, 1288, 1300, 1320, 1338, 1359, 1371, 1379, 1384, 1408, 1474, 1490, 1491, 1494, 1524, 1533, 1546, 1624, 1656, 2992, 3004, 3038, 3042, 3050, 3074, 3079, 3122, 3128, 3145, 3179, 3184, 3202, 3208, 3213
Zero-point energy: 6.512 eV
Entropy at 298.15 K (vibrations below 60 cm^-1 counted as 60): 465.7 J/(mol K)
Rotational constants (GHz): 1.841, 0.346, 0.330

CC(C)[C@@H]1C[C@@H]1/C=C/CCl, C9H15Cl:

25
C9H15Cl
H -1.46 1.61 -2.70
H 0.84 1.48 1.58
C 1.81 -1.00 1.69
C -1.25 0.30 -0.98
C -2.13 -0.57 -0.08
C -0.50 1.32 -0.16
C 0.83 1.83 -0.60
Cl 4.13 -2.39 1.97
H 1.08 2.87 -0.47
C 1.28 -0.40 0.62
H -1.15 2.05 0.32
H -2.68 -1.30 -0.67
C 2.36 -2.38 1.64
H 2.22 -2.83 0.66
H -2.61 0.27 -2.67
H 1.26 -0.93 -0.32
H 1.27 1.36 -1.48
H -2.83 1.65 -1.59
H -1.53 -1.09 0.66
H -0.53 -0.34 -1.48
H -2.86 0.05 0.44
C 0.73 0.96 0.64
H 1.93 -3.03 2.40
H 1.87 -0.49 2.64
C -2.08 1.00 -2.05

Harmonic vibrations (cm^-1): 36, 57, 75, 92, 160, 207, 228, 231, 253, 308, 331, 389, 408, 442, 483, 584, 720, 764, 826, 847, 871, 915, 926, 933, 964, 982, 986, 996, 1045, 1059, 1106, 1134, 1160, 1161, 1196, 1210, 1226, 1254, 1276, 1306, 1314, 1335, 1354, 1403, 1412, 1421, 1441, 1491, 1494, 1497, 1501, 1510, 1519, 1715, 3026, 3028, 3032, 3088, 3098, 3104, 3112, 3114, 3133, 3135, 3143, 3148, 3164, 3167, 3229
Zero-point energy: 5.968 eV
Entropy at 298.15 K (vibrations below 60 cm^-1 counted as 60): 452.2 J/(mol K)
Rotational constants (GHz): 2.564, 0.392, 0.363

CC(C)[C@@H]1C[C@@H]1/C=C\CCl, C9H15Cl:

25
C9H15Cl
C 3.39 0.38 -0.53
H -3.23 -0.84 0.90
H -1.90 2.21 -0.86
H 2.83 1.62 1.19
H -0.93 -1.46 -1.08
H 3.16 -0.60 -0.93
Cl 3.20 1.54 -1.89
H -1.30 0.71 1.04
C -1.56 0.28 0.07
C -1.30 1.31 -1.01
C -0.28 -1.82 0.98
H 1.39 -1.54 -0.43
H -0.25 1.61 -1.03
C 2.51 0.76 0.61
C -0.71 -0.95 -0.15
H -1.55 0.90 -1.99
C -3.04 -0.11 0.12
C 1.36 0.16 0.93
H -3.66 0.77 0.31
H -3.35 -0.54 -0.84
C 0.75 -0.99 0.25
H -0.26 -2.89 0.85
H -0.54 -1.48 1.98
H 0.82 0.55 1.78
H 4.44 0.42 -0.26

Harmonic vibrations (cm^-1): 15, 24, 69, 124, 165, 229, 233, 238, 260, 318, 331, 360, 450, 473, 564, 583, 710, 763, 803, 836, 858, 910, 928, 932, 958, 981, 993, 1005, 1021, 1056, 1063, 1130, 1157, 1159, 1196, 1214, 1221, 1248, 1281, 1292, 1320, 1350, 1356, 1403, 1421, 1434, 1464, 1494, 1497, 1499, 1502, 1511, 1518, 1703, 3025, 3027, 3034, 3097, 3103, 3106, 3110, 3115, 3132, 3134, 3152, 3168, 3179, 3187, 3228
Zero-point energy: 5.978 eV
Entropy at 298.15 K (vibrations below 60 cm^-1 counted as 60): 446.5 J/(mol K)
Rotational constants (GHz): 1.834, 0.557, 0.472